**Calculated reaction energies (isolated molecules, 298.15 K, ±0.4 to 1.2 kcal/mol)**

reaction: type | ΔH (kcal/mol)
PCOCCl + hydrogen chloride, Cl → COCP + chlorine, ClCl: reverse of the chlorination of a saturated carbon | 32.1
COC(P)Cl + hydrogen chloride, Cl → COCP + chlorine, ClCl: reverse of the chlorination of a saturated carbon | 31.8
CC(C)COC(=N)Cc1ccncc1 → N=C(Cc1ccncc1)OCC1CC1 + hydrogen, [H][H]: reverse of the opening of the three-membered ring with hydrogen | 38.1
methylcyclopropane, CC1CC1 + COC(=N)Cc1ccncc1 → N=C(Cc1ccncc1)OCC1CC1 + methane, C: reverse of the exchange of groups with methane | -5.5
acetic acid, CC(=O)O + CNC(=O)OCN → NCOC(=O)NCC(=O)O + methane, C: reverse of the exchange of groups with methane | -0.6
CNC(=O)CNC(=O)OCN + water, O → NCOC(=O)NCC(=O)O + methylamine, CN: reverse of the condensation of the acid with methylamine | 9.9
NCc1cc(C(=O)N(CC=O)C2Cc3ncncc3N2)c[nH]1 + hydrogen, [H][H] → NCc1cc(C(=O)N(CCO)C2Cc3ncncc3N2)c[nH]1: reverse of the loss of hydrogen from the alcohol | -20.1
NCc1cc(C(=O)N(CCO)C2(Cl)Cc3ncncc3N2)c[nH]1 + hydrogen chloride, Cl → NCc1cc(C(=O)N(CCO)C2Cc3ncncc3N2)c[nH]1 + chlorine, ClCl: reverse of the chlorination of a saturated carbon | 25.9
COC1C(N)CCC1(S)Cl + hydrogen chloride, Cl → COC1C(N)CCC1S + chlorine, ClCl: reverse of the chlorination of a saturated carbon | 29.0
COC1C(N)CC(Cl)C1S + hydrogen chloride, Cl → COC1C(N)CCC1S + chlorine, ClCl: reverse of the chlorination of a saturated carbon | 30.7
hydrogen cyanide, C#N + CCNS(=O)(=O)CC(=O)OC → COC(=O)CS(=O)(=O)NCC#N + methane, C: reverse of the exchange of groups with methane | -5.3
methanol, CO + N#CCNS(=O)(=O)CC(=O)O → COC(=O)CS(=O)(=O)NCC#N + water, O: reverse of the hydrolysis of the C(=O)-O bond | -5.9
C=CCC(CC)COC → C=CC1CCC1COC + hydrogen, [H][H]: reverse of the opening of the four-membered ring with hydrogen | 31.4
COCC1CCC1C(C)Cl → C=CC1CCC1COC + hydrogen chloride, Cl: reverse of the addition of hydrogen chloride to the C=C bond | 18.2
C=NCCC + ethane, CC → CC=NCCC + methane, C: reverse of the exchange of groups with methane | -8.5
CCCN=CCCl + hydrogen chloride, Cl → CC=NCCC + chlorine, ClCl: reverse of the chlorination of a saturated carbon | 26.5
CC(C)(C)C(CO)NC(=O)c1ccc([N+](=O)[O-])cc1 + water, O → CC(C)(C)C(CO)NC(=O)c1ccccc1 + nitric acid, O[N+](=O)[O-]: reverse of the nitration of the aromatic ring with nitric acid | 29.7
CC(C)(C)C(CO)NC(=O)c1ccccc1Cl + hydrogen chloride, Cl → CC(C)(C)C(CO)NC(=O)c1ccccc1 + chlorine, ClCl: reverse of the chlorination of the aromatic ring | 27.3
O=Cc1ncccc1[N+](=O)[O-] + hydrogen, [H][H] → O=[N+]([O-])c1cccnc1CO: reverse of the loss of hydrogen from the alcohol | -23.7
O=[N+]([O-])c1cccnc1C(O)Cl + hydrogen chloride, Cl → O=[N+]([O-])c1cccnc1CO + chlorine, ClCl: reverse of the chlorination of a saturated carbon | 31.2
O=C(O)c1ccnc(-c2ccccc2[N+](=O)[O-])c1 + water, O → O=C(O)c1ccnc(-c2ccccc2)c1 + nitric acid, O[N+](=O)[O-]: reverse of the nitration of the aromatic ring with nitric acid | 25.6
CNC(=O)c1ccnc(-c2ccccc2)c1 + water, O → O=C(O)c1ccnc(-c2ccccc2)c1 + methylamine, CN: reverse of the condensation of the acid with methylamine | 6.5
CCC(=O)CC(Cl)CF → CCC(=O)C=CCF + hydrogen chloride, Cl: reverse of the addition of hydrogen chloride to the C=C bond | 14.2
CCC(O)(O)C=CCF → CCC(=O)C=CCF + water, O: reverse of the hydration of the carbonyl group | 2.5